Conformers, computed (gas phase, atoms numbered as in the SMILES, hydrogens last, from a machine-learned potential, ±0.1 kcal/mol):

Cc1nc2c(o1)CS[C@@H](C(F)F)[C@H]2O

conformer: shape, energy above the lowest (kcal/mol)
1: S8-C9-C10-F11 57°; C9-C13-O14-H23 153°, 0.00
2: S8-C9-C10-F11 -178°; C9-C13-O14-H23 171°, 1.41
3: S8-C9-C10-F11 37°; C9-C13-O14-H23 59°, 2.27
4: S8-C9-C10-F11 53°; C9-C13-O14-H23 57°, 2.95

Cc1nc2c(s1)C[C@@](O)(CC(=O)[C@@H]1CCCSC1)[C@H](NN)NCN2

1: C7-C8-O9-H30 67°; C7-C8-C10-C11 -68°; C8-C10-C11-O12 -8°; C10-C11-C13-C14 87°; C8-C19-N20-N21 176°; C11 on C13 equatorial; hydrogen bond O9-H···O12 1.97 Å, 0.00
2: C7-C8-O9-H30 168°; C7-C8-C10-C11 -172°; C8-C10-C11-O12 26°; C10-C11-C13-C14 -165°; C8-C19-N20-N21 163°; hydrogen bond O9-H···O12 1.93 Å, 7.59
3: C7-C8-O9-H30 -73°; C7-C8-C10-C11 -76°; C8-C10-C11-O12 88°; C10-C11-C13-C14 -92°; C8-C19-N20-N21 153°, 9.24
4: C7-C8-O9-H30 -16°; C7-C8-C10-C11 62°; C8-C10-C11-O12 -17°; C10-C11-C13-C14 -77°; C8-C19-N20-N21 -179°; hydrogen bond N21-H···N22 2.28 Å, 11.08
5: C7-C8-O9-H30 55°; C7-C8-C10-C11 -72°; C8-C10-C11-O12 7°; C10-C11-C13-C14 86°; C8-C19-N20-N21 151°; C11 on C13 equatorial; hydrogen bond O9-H···O12 2.06 Å, 12.61

Cc1nc2c(s1)C[C@@](O)(CC(=O)[C@H]1CCCSC1)[C@@H](NN)NCN2

1: C7-C8-O9-H30 -68°; C7-C8-C10-C11 -73°; C8-C10-C11-O12 90°; C10-C11-C13-C14 137°; C8-C19-N20-N21 -172°; C11 on C13 equatorial, 0.00
2: C7-C8-O9-H30 -66°; C7-C8-C10-C11 -73°; C8-C10-C11-O12 64°; C10-C11-C13-C14 69°; C8-C19-N20-N21 -178°; C11 on C13 equatorial, 3.40
3: C7-C8-O9-H30 -67°; C7-C8-C10-C11 -73°; C8-C10-C11-O12 88°; C10-C11-C13-C14 141°; C8-C19-N20-N21 -165°; C11 on C13 equatorial, 3.74
4: C7-C8-O9-H30 -158°; C7-C8-C10-C11 -60°; C8-C10-C11-O12 62°; C10-C11-C13-C14 68°; C8-C19-N20-N21 -171°, 3.75
5: C7-C8-O9-H30 -66°; C7-C8-C10-C11 -72°; C8-C10-C11-O12 89°; C10-C11-C13-C14 136°; C8-C19-N20-N21 -87°; C11 on C13 equatorial, 4.07

Cc1nc2c(s1)C[C@@](O)(CC(=O)[C@H]1CCCSC1)[C@H](NN)NCN2

1: C7-C8-O9-H30 143°; C7-C8-C10-C11 -170°; C8-C10-C11-O12 57°; C10-C11-C13-C14 30°; C8-C19-N20-N21 -179°; hydrogen bond O9-H···O12 1.85 Å, 0.00
2: C7-C8-O9-H30 -90°; C7-C8-C10-C11 81°; C8-C10-C11-O12 76°; C10-C11-C13-C14 147°; C8-C19-N20-N21 173°; C11 on C13 equatorial; hydrogen bond O9-H···N22 2.29 Å; hydrogen bond N20-H···O12 2.25 Å, 2.27
3: C7-C8-O9-H30 65°; C7-C8-C10-C11 -67°; C8-C10-C11-O12 -7°; C10-C11-C13-C14 -30°; C8-C19-N20-N21 -81°; C11 on C13 equatorial; hydrogen bond O9-H···O12 1.97 Å, 3.97
4: C7-C8-O9-H30 -173°; C7-C8-C10-C11 65°; C8-C10-C11-O12 74°; C10-C11-C13-C14 160°; C8-C19-N20-N21 -103°; C11 on C13 equatorial; hydrogen bond N21-H···N22 2.18 Å, 4.31
5: C7-C8-O9-H30 -148°; C7-C8-C10-C11 -67°; C8-C10-C11-O12 83°; C10-C11-C13-C14 -7°; C8-C19-N20-N21 -71°; C11 on C13 equatorial, 4.70

Cc1nc2cc(C(=O)CC(F)(F)F)nnc2s1

1: C5-C6-C7-O8 0°; C6-C7-C9-C10 179°; C7-C9-C10-F11 -61°, 0.00
2: C5-C6-C7-O8 9°; C6-C7-C9-C10 91°; C7-C9-C10-F11 -178°, 0.41
3: C5-C6-C7-O8 -149°; C6-C7-C9-C10 71°; C7-C9-C10-F11 52°, 7.51

Cc1nc2cccc(OC(F)(F)F)c2o1

1: C7-C8-O9-C10 0°; C8-O9-C10-F11 61°, 0.00
2: C7-C8-O9-C10 139°; C8-O9-C10-F11 -33°, 0.83